# Conformers of Nc1ccc(CO/C=C/F)cc1 (calculated, isolated molecules, atoms numbered as in the SMILES, hydrogens last, machine-learned potential, ±0.1 kcal/mol)

conformer,shape,energy above the lowest (kcal/mol)
1,H13-N1-C2-C3 -157°; C4-C5-C6-O7 -83°; C5-C6-O7-C8 179°; C6-O7-C8-C9 1°,0.00
2,H13-N1-C2-C3 -157°; C4-C5-C6-O7 38°; C5-C6-O7-C8 72°; C6-O7-C8-C9 -4°,0.10
3,H13-N1-C2-C3 -157°; C4-C5-C6-O7 56°; C5-C6-O7-C8 63°; C6-O7-C8-C9 140°,0.73
4,H13-N1-C2-C3 27°; C4-C5-C6-O7 74°; C5-C6-O7-C8 -176°; C6-O7-C8-C9 -142°,1.49